Conformers, computed (isolated molecules, atoms numbered as in the SMILES, hydrogens last, ±0.4 kJ/mol):

C=C[C@@H](C)c1c[nH]c(O[C@@H]2CCCCC[C@@H]3CCN[C@@H]32)n1

conformer	shape	relative energy (kJ/mol)
1	C1-C2-C3-C4 115°; C2-C3-C5-C6 114°; N7-C8-O9-C10 -35°; C8-O9-C10-C11 -132°; hydrogen bond N7-H···N19 1.97 Å	0.0
2	C1-C2-C3-C4 115°; C2-C3-C5-C6 118°; N7-C8-O9-C10 -25°; C8-O9-C10-C11 -138°; hydrogen bond N7-H···N19 1.95 Å	0.2
3	C1-C2-C3-C4 114°; C2-C3-C5-C6 114°; N7-C8-O9-C10 175°; C8-O9-C10-C11 -75°	1.9
4	C1-C2-C3-C4 -124°; C2-C3-C5-C6 107°; N7-C8-O9-C10 -27°; C8-O9-C10-C11 -136°; hydrogen bond N7-H···N19 1.95 Å	3.0
5	C1-C2-C3-C4 0°; C2-C3-C5-C6 113°; N7-C8-O9-C10 -178°; C8-O9-C10-C11 -86°	8.1

C=C[C@@H](C)c1c[nH]c(O[C@@H]2CCCCC[C@H]3CCN[C@H]32)n1

conformer	shape	relative energy (kJ/mol)
1	C1-C2-C3-C4 122°; C2-C3-C5-C6 8°; N7-C8-O9-C10 178°; C8-O9-C10-C11 -84°	0.0
2	C1-C2-C3-C4 -126°; C2-C3-C5-C6 108°; N7-C8-O9-C10 -178°; C8-O9-C10-C11 -85°	4.0
3	C1-C2-C3-C4 114°; C2-C3-C5-C6 118°; N7-C8-O9-C10 -57°; C8-O9-C10-C11 -122°; hydrogen bond N7-H···N19 2.12 Å	6.9
4	C1-C2-C3-C4 122°; C2-C3-C5-C6 9°; N7-C8-O9-C10 -167°; C8-O9-C10-C11 66°	7.9
5	C1-C2-C3-C4 122°; C2-C3-C5-C6 11°; N7-C8-O9-C10 178°; C8-O9-C10-C11 -90°	9.5

C=C[C@@H](C)c1cc(N(C)c2nnns2)c(S)c(Cl)c1N

conformer	shape	relative energy (kJ/mol)
1	C1-C2-C3-C4 1°; C2-C3-C5-C6 123°; C6-C7-N8-C9 91°; C7-N8-C10-N11 167°; C7-C15-S16-H32 -7°	0.0
2	C1-C2-C3-C4 1°; C2-C3-C5-C6 121°; C6-C7-N8-C9 90°; C7-N8-C10-N11 170°; C7-C15-S16-H32 179°	1.5
3	C1-C2-C3-C4 2°; C2-C3-C5-C6 122°; C6-C7-N8-C9 -87°; C7-N8-C10-N11 -170°; C7-C15-S16-H32 -178°	1.7
4	C1-C2-C3-C4 -2°; C2-C3-C5-C6 -32°; C6-C7-N8-C9 86°; C7-N8-C10-N11 168°; C7-C15-S16-H32 -5°	2.9
5	C1-C2-C3-C4 2°; C2-C3-C5-C6 122°; C6-C7-N8-C9 98°; C7-N8-C10-N11 -10°; C7-C15-S16-H32 175°	10.7